Bond lengths and angles (calculated, gas phase, atoms numbered as in the SMILES, hydrogens last):

C#CC[C@@H](N=O)c1ccc(C#N)cc1:

bond     length (Å)
C1#C2    1.205
C2-C3    1.459
C3-C4    1.535
C4-N5    1.502
N5=O6    1.203
C4-C7    1.502
C7:C8    1.396
C8:C9    1.386
C9:C10   1.396
C10-C11  1.435
C11#N12  1.158
C10:C13  1.395
C13:C14  1.387
C14:C7   1.393
C1-H15   1.062
C3-H16   1.091
C3-H17   1.091
C4-H18   1.090
C8-H19   1.081
C9-H20   1.080
C13-H21  1.080
C14-H22  1.081

angle        value (degrees)
C1-C2-C3     178.2
C2-C3-C4     111.1
C3-C4-N5     105.7
C3-C4-C7     112.9
N5-C4-C7     107.9
C4-N5-O6     113.1
C4-C7-C8     120.6
C4-C7-C14    119.9
C8-C7-C14    119.5
C7-C8-C9     120.4
C8-C9-C10    119.7
C9-C10-C11   119.9
C9-C10-C13   120.3
C11-C10-C13  119.9

C#CC[C@@H](N=O)c1ccc(F)cc1:

bond     length (Å)
C1#C2    1.205
C2-C3    1.459
C3-C4    1.526
C4-N5    1.505
N5=O6    1.206
C4-C7    1.507
C7:C8    1.392
C8:C9    1.390
C9:C10   1.382
C10-F11  1.342
C10:C12  1.383
C12:C13  1.389
C13:C7   1.395
C1-H14   1.062
C3-H15   1.090
C3-H16   1.090
C4-H17   1.092
C8-H18   1.081
C9-H19   1.080
C12-H20  1.079
C13-H21  1.082

angle        value (degrees)
C1-C2-C3     178.5
C2-C3-C4     110.6
C3-C4-N5     113.1
C3-C4-C7     113.8
N5-C4-C7     106.4
C4-N5-O6     114.1
C4-C7-C8     120.8
C4-C7-C13    120.0
C8-C7-C13    119.2
C7-C8-C9     120.8
C8-C9-C10    118.4
C9-C10-F11   118.8
C9-C10-C12   122.4
F11-C10-C12  118.8

C#CC[C@@H](N=O)c1ccc(N)cc1:

bond     length (Å)
C1#C2    1.205
C2-C3    1.459
C3-C4    1.527
C4-N5    1.504
N5=O6    1.206
C4-C7    1.505
C7:C8    1.395
C8:C9    1.386
C9:C10   1.397
C10-N11  1.394
C10:C12  1.396
C12:C13  1.387
C13:C7   1.391
C1-H14   1.061
C3-H15   1.089
C3-H16   1.090
C4-H17   1.091
C8-H18   1.083
C9-H19   1.082
N11-H20  1.006
N11-H21  1.006
C12-H22  1.082
C13-H23  1.082

angle        value (degrees)
C1-C2-C3     178.4
C2-C3-C4     110.6
C3-C4-N5     112.9
C3-C4-C7     114.1
N5-C4-C7     106.1
C4-N5-O6     114.1
C4-C7-C8     120.4
C4-C7-C13    121.2
C8-C7-C13    118.4
C7-C8-C9     121.0
C8-C9-C10    120.4
C9-C10-N11   120.5
C9-C10-C12   118.7
N11-C10-C12  120.7